**Geometry and vibrations, computed (isolated molecules, Å, at the energy minimum)**

C#CNS(=O)(=O)[C@H]1CC[C@]2(CC)OCOC[C@H]2C1, C12H19NO4S

Harmonic vibrations (cm^-1): 28, 37, 52, 68, 124, 129, 154, 184, 197, 212, 223, 258, 278, 301, 322, 342, 352, 384, 392, 402, 438, 443, 455, 470, 506, 509, 533, 536, 539, 583, 625, 684, 691, 708, 779, 793, 832, 866, 880, 918, 947, 958, 992, 1000, 1016, 1038, 1069, 1076, 1104, 1106, 1108, 1115, 1134, 1157, 1174, 1188, 1198, 1210, 1234, 1257, 1274, 1287, 1306, 1313, 1321, 1335, 1343, 1365, 1373, 1377, 1390, 1392, 1396, 1419, 1419, 1439, 1441, 1490, 1497, 1508, 1512, 1513, 1516, 1521, 1537, 2209, 2988, 3003, 3020, 3048, 3048, 3052, 3053, 3056, 3067, 3094, 3100, 3106, 3107, 3109, 3122, 3133, 3148, 3470, 3594
Zero-point energy: 194.6 kcal/mol
Entropy at 298.15 K (vibrations below 60 cm^-1 counted as 60): 556.1 J/(mol K)
Rotational constants (GHz): 0.753, 0.220, 0.214

37
C#CNS(=O)(=O)[C@H]1CC[C@]2(CC)OCOC[C@H]2C1 C12H19NO4S
H 0.199 -3.725 -1.238
H -0.740 -3.390 0.209
H 0.563 -2.010 1.307
H -1.440 -0.564 1.247
H -0.191 2.321 -1.023
C -0.467 -0.118 1.455
O -3.032 1.502 1.077
H 0.307 0.093 -3.189
O 2.297 -0.355 -2.823
C -0.684 2.825 3.623
H 3.018 -2.207 -2.551
H -1.485 -1.214 -0.765
O 1.834 -1.750 -1.002
C -0.605 -1.712 -1.170
H -1.277 0.942 -1.108
H -0.369 -0.050 2.540
C 0.655 -1.029 -0.615
O -1.660 3.570 0.859
C -0.421 1.287 0.852
H 0.431 1.840 1.258
C 1.149 0.447 -2.583
C 0.829 0.418 -1.100
H 1.127 3.759 4.610
C -0.678 -3.202 -0.862
C 0.292 3.304 4.139
C 2.093 -1.667 -2.378
C 0.655 -1.002 0.907
H -0.663 -1.567 -2.248
H 1.730 0.787 -0.598
H 1.627 -0.619 1.227
H -2.263 1.552 3.459
S -1.842 2.244 1.340
H 1.273 -2.122 -2.949
N -1.762 2.298 3.002
H -1.563 -3.638 -1.323
H 1.401 1.455 -2.908
C -0.338 1.298 -0.679

C#CNS(=O)(=O)[C@H]1CC[C@@]2(CC)OCOC[C@H]2C1, C12H19NO4S

Harmonic vibrations (cm^-1): 30, 40, 58, 98, 108, 124, 134, 176, 195, 214, 230, 245, 266, 289, 321, 325, 354, 376, 401, 418, 433, 441, 448, 472, 506, 528, 535, 554, 564, 607, 633, 686, 692, 722, 780, 785, 840, 858, 900, 917, 928, 939, 990, 1002, 1008, 1030, 1058, 1064, 1098, 1106, 1108, 1123, 1137, 1144, 1176, 1186, 1202, 1210, 1219, 1260, 1268, 1291, 1299, 1310, 1319, 1336, 1344, 1360, 1366, 1379, 1380, 1394, 1398, 1405, 1424, 1440, 1442, 1490, 1497, 1504, 1506, 1507, 1512, 1515, 1528, 2207, 2968, 2999, 3019, 3032, 3045, 3047, 3051, 3070, 3070, 3071, 3099, 3101, 3104, 3118, 3124, 3132, 3149, 3470, 3588
Zero-point energy: 194.4 kcal/mol
Entropy at 298.15 K (vibrations below 60 cm^-1 counted as 60): 555.8 J/(mol K)
Rotational constants (GHz): 0.731, 0.246, 0.218

37
C#CNS(=O)(=O)[C@H]1CC[C@@]2(CC)OCOC[C@H]2C1 C12H19NO4S
H 0.620 1.787 -0.773
C 2.336 -0.278 3.967
C 0.351 0.603 1.654
C 0.441 -1.254 -2.783
H -0.513 -1.608 -3.199
C 0.805 -0.555 0.761
H 3.412 0.046 2.274
H 1.193 -1.184 -3.561
H 1.146 -1.389 1.376
O 0.301 0.027 -2.244
H 1.606 -1.460 5.755
C -0.653 1.522 0.935
H -3.430 0.671 -3.237
H -2.753 0.307 -0.882
C -0.655 0.117 -1.174
O 1.280 2.449 3.231
C -0.079 -2.317 -0.821
C -0.412 1.506 -0.568
H -0.081 0.226 2.583
H -0.591 2.536 1.329
H 1.636 -0.244 0.125
C 1.931 -0.919 4.902
H -2.333 -1.069 -1.866
O 0.900 -2.176 -1.835
H -0.998 -2.722 -1.260
H 0.307 -3.045 -0.109
C -2.093 -0.019 -1.691
O 2.479 2.052 1.085
N 2.755 0.462 2.917
H -1.770 0.434 -3.785
C -0.355 -0.986 -0.131
H -1.661 1.168 1.161
H -1.248 -1.123 0.488
C -2.383 0.778 -2.955
H -1.047 2.243 -1.058
S 1.738 1.575 2.207
H -2.182 1.840 -2.820

C#CNS(=O)(=O)COc1nccc(/C=N/O)c1F, C9H8FN3O4S

Harmonic vibrations (cm^-1): 15, 23, 47, 63, 80, 119, 124, 135, 158, 182, 187, 232, 283, 302, 310, 327, 361, 395, 399, 435, 443, 448, 458, 527, 546, 556, 570, 579, 585, 629, 680, 688, 773, 784, 824, 849, 862, 886, 952, 959, 980, 986, 1023, 1102, 1109, 1133, 1205, 1228, 1233, 1283, 1297, 1304, 1339, 1366, 1380, 1449, 1463, 1471, 1498, 1514, 1612, 1665, 1682, 2212, 3074, 3143, 3161, 3200, 3231, 3470, 3572, 3834
Zero-point energy: 110.1 kcal/mol
Entropy at 298.15 K (vibrations below 60 cm^-1 counted as 60): 562.7 J/(mol K)
Rotational constants (GHz): 0.877, 0.165, 0.159

26
C#CNS(=O)(=O)COc1nccc(/C=N/O)c1F C9H8FN3O4S
C 2.030 -0.516 1.252
H -3.668 1.266 -0.653
H 2.428 -1.036 0.382
C -1.081 0.737 -0.086
C -1.522 1.542 -1.113
C -0.537 2.130 -1.928
C 0.787 1.873 -1.666
O 0.646 -0.266 1.133
H 1.567 2.307 -2.274
N -3.345 2.490 -2.278
H 2.606 0.387 1.446
H -4.900 3.139 -3.057
C 1.446 -3.618 1.253
C -2.956 1.745 -1.315
O 3.566 -2.039 2.625
S 2.227 -1.576 2.672
C 0.293 0.535 0.105
F -1.943 0.135 0.737
H 1.887 -4.897 -0.561
O -4.731 2.561 -2.309
H 0.261 -2.664 2.594
N 1.223 -2.855 2.350
O 1.663 -0.948 3.814
C 1.678 -4.282 0.277
H -0.833 2.771 -2.743
N 1.207 1.079 -0.659

C#CNS(=O)(=O)c1cn(C)c(C[C@H](C)CS)n1, C10H15N3O2S2

Harmonic vibrations (cm^-1): 19, 25, 40, 63, 69, 87, 107, 124, 136, 155, 164, 189, 213, 234, 261, 279, 291, 302, 338, 368, 384, 416, 433, 449, 464, 483, 527, 536, 584, 633, 657, 672, 682, 698, 713, 800, 818, 835, 846, 872, 914, 939, 988, 997, 1062, 1078, 1090, 1104, 1148, 1159, 1163, 1197, 1206, 1220, 1253, 1305, 1312, 1323, 1373, 1376, 1382, 1407, 1421, 1448, 1448, 1479, 1489, 1494, 1503, 1507, 1509, 1521, 1560, 1567, 2210, 2716, 3033, 3045, 3051, 3058, 3073, 3096, 3109, 3117, 3132, 3138, 3162, 3289, 3474, 3576
Zero-point energy: 156.1 kcal/mol
Entropy at 298.15 K (vibrations below 60 cm^-1 counted as 60): 593.3 J/(mol K)
Rotational constants (GHz): 0.704, 0.205, 0.203

32
C#CNS(=O)(=O)c1cn(C)c(C[C@H](C)CS)n1 C10H15N3O2S2
C -2.102 -0.511 1.792
H -0.931 -5.090 -2.714
O -0.428 0.670 -3.881
H -1.934 0.413 2.341
C 1.833 1.129 1.199
N -0.108 -1.739 -3.795
C -0.063 -0.269 0.325
H 1.747 3.231 0.757
C -0.951 -0.440 -1.599
C -0.395 -2.992 -3.372
H 0.467 2.279 -0.009
S -0.085 2.824 2.268
O -2.418 -0.814 -3.638
H -3.163 -0.622 1.593
C 0.916 -0.077 1.433
H 2.237 1.513 3.297
H 2.414 0.923 0.298
H 0.868 -1.480 -3.835
H -3.032 -0.748 -0.860
N -1.403 -0.462 0.520
S -1.075 -0.469 -3.327
H 3.373 0.400 2.534
N 0.241 -0.250 -0.955
H 0.384 0.042 2.378
C -0.679 -4.102 -3.006
H -1.763 -1.359 2.382
H -0.810 3.716 1.588
H 3.470 2.130 2.200
C 2.784 1.303 2.376
H 1.535 -0.973 1.526
C 1.052 2.406 0.899
C -1.981 -0.582 -0.713

C#CNc1[nH]nc(CCO)c1C=O, C8H9N3O2

Harmonic vibrations (cm^-1): 29, 57, 86, 128, 147, 170, 187, 220, 266, 284, 352, 379, 407, 433, 462, 503, 510, 542, 575, 619, 648, 689, 695, 730, 798, 855, 884, 952, 1021, 1038, 1078, 1089, 1112, 1146, 1219, 1244, 1268, 1336, 1360, 1403, 1405, 1426, 1448, 1469, 1492, 1511, 1525, 1598, 1640, 1705, 2211, 2980, 3022, 3036, 3079, 3106, 3468, 3512, 3667, 3779
Zero-point energy: 105.8 kcal/mol
Entropy at 298.15 K (vibrations below 60 cm^-1 counted as 60): 465.5 J/(mol K)
Rotational constants (GHz): 1.375, 0.492, 0.368

22
C#CNc1[nH]nc(CCO)c1C=O C8H9N3O2
C -2.402 1.732 -2.231
N -0.495 -0.186 -1.351
N 0.414 -0.965 -0.680
C -0.272 0.760 0.618
N -1.816 1.781 -1.024
H -2.037 2.486 -0.330
H 3.050 -2.397 1.775
H 0.857 -1.410 2.344
C 2.384 -2.056 0.985
H -3.352 1.583 -4.282
H 0.080 1.541 2.614
H -0.763 -0.414 -2.292
C -0.918 0.842 -0.613
O 1.685 -3.196 0.532
H 2.061 -0.182 1.977
C 1.459 -0.982 1.539
H 2.998 -1.631 0.185
H 1.141 -2.899 -0.204
C -0.481 1.701 1.681
C 0.550 -0.398 0.504
O -1.249 2.652 1.581
C -2.895 1.640 -3.326

C#CNc1cc(CC)ccc1N, C10H12N2

Harmonic vibrations (cm^-1): 25, 69, 102, 110, 189, 215, 234, 261, 273, 311, 385, 411, 417, 450, 486, 503, 523, 532, 638, 650, 678, 716, 738, 789, 791, 826, 858, 892, 939, 945, 1005, 1076, 1087, 1093, 1130, 1166, 1192, 1249, 1274, 1308, 1326, 1358, 1372, 1411, 1461, 1484, 1495, 1503, 1514, 1562, 1636, 1658, 1675, 2203, 3036, 3042, 3082, 3115, 3118, 3166, 3182, 3184, 3473, 3509, 3567, 3616
Zero-point energy: 124.8 kcal/mol
Entropy at 298.15 K (vibrations below 60 cm^-1 counted as 60): 451.3 J/(mol K)
Rotational constants (GHz): 1.169, 0.738, 0.473

24
C#CNc1cc(CC)ccc1N C10H12N2
C 1.043 -1.109 2.056
H -1.337 -0.579 0.841
C -3.123 0.374 -0.693
H 2.400 1.797 -1.338
C 1.583 1.273 -0.857
C 0.784 -0.203 0.884
H 2.826 0.415 0.664
H 1.864 -0.705 2.651
H -4.943 -0.573 0.270
C 0.305 1.390 -1.382
H 0.817 2.663 -2.863
H 2.276 -2.537 0.992
H 0.164 -1.128 2.701
N -2.035 0.899 -1.286
H 1.563 -3.177 2.475
N -0.005 2.211 -2.492
C -4.087 -0.134 -0.176
H -2.164 1.784 -1.753
C 1.383 -2.532 1.616
C -0.748 0.723 -0.743
C -0.505 -0.075 0.366
H 0.568 -2.958 1.032
C 1.821 0.491 0.270
H -0.450 1.687 -3.235